Calculated positions (Å), a molecule relaxed and distorted. Atoms in the order of the SMILES, hydrogens last

CC#Cc1cncs1

Relaxed:
atom  x (Å)   y (Å)   z (Å)
C1    0.442   1.659   2.715
C2    0.276   0.896   1.484
C3    0.130   0.264   0.463
C4    -0.030  -0.478  -0.730
C5    -1.146  -0.603  -1.517
N6    -1.016  -1.392  -2.626
C7    0.192   -1.872  -2.693
S8    1.249   -1.403  -1.422
H9    0.745   2.682   2.498
H10   1.203   1.204   3.346
H11   -0.491  1.689   3.274
H12   -2.088  -0.122  -1.307
H13   0.533   -2.523  -3.484

1015.0 kJ/mol higher:
atom  x (Å)   y (Å)   z (Å)
C1    0.480   1.735   2.764
C2    0.299   0.815   1.595
C3    0.247   0.353   0.714
C4    0.071   -0.414  -0.720
C5    -1.140  -0.431  -1.468
N6    -1.151  -1.590  -2.452
C7    0.210   -2.009  -2.720
S8    1.263   -1.473  -1.506
H9    0.663   2.646   2.381
H10   1.133   1.110   3.424
H11   -0.534  1.804   3.272
H12   -2.092  -0.160  -1.203
H13   0.435   -2.366  -3.325